# Computed isomers (isolated molecules, 298.15 K)

## C6H12N2 (±0.18 kcal/mol)

{"isomer": "CN(C)/C=C\\C=C\\N", "enthalpy_above_the_lowest_of_these_kcal_per_mol": 4.6}
{"isomer": "CN(C)/C=C/C=C/N", "enthalpy_above_the_lowest_of_these_kcal_per_mol": 0.5}
{"isomer": "CN(C)/C=C\\C=C/N", "enthalpy_above_the_lowest_of_these_kcal_per_mol": 0.3}
{"isomer": "CN(C)/C=C/C=C\\N", "enthalpy_above_the_lowest_of_these_kcal_per_mol": 0.0}

## C9H10ClNO2 (±0.6 kcal/mol)

{"isomer": "COC(=O)CNc1cccc(Cl)c1", "enthalpy_above_the_lowest_of_these_kcal_per_mol": 7.5}
{"isomer": "CC(=O)Nc1cccc(OCCl)c1", "enthalpy_above_the_lowest_of_these_kcal_per_mol": 6.0}
{"isomer": "CC(=O)NCOc1cccc(Cl)c1", "enthalpy_above_the_lowest_of_these_kcal_per_mol": 5.1}
{"isomer": "CC(=O)Oc1cccc(NCCl)c1", "enthalpy_above_the_lowest_of_these_kcal_per_mol": 3.7}
{"isomer": "COC(=O)c1cccc(NCCl)c1", "enthalpy_above_the_lowest_of_these_kcal_per_mol": 3.4}
{"isomer": "CC(=O)OCNc1cccc(Cl)c1", "enthalpy_above_the_lowest_of_these_kcal_per_mol": 0.0}

## C6H9NO3 (±0.2 kcal/mol)

{"isomer": "C/N=C(/CC(=O)O)[C@@H]1CO1", "enthalpy_above_the_lowest_of_these_kcal_per_mol": 0.3}
{"isomer": "C/N=C(\\CC(=O)O)[C@@H]1CO1", "enthalpy_above_the_lowest_of_these_kcal_per_mol": 0.0}

## C11H15N3O4S (±0.3 kcal/mol)

{"isomer": "O=C(O)[C@H]1CC[C@@H](S(=O)(=O)Nc2cncnc2)CC1", "enthalpy_above_the_lowest_of_these_kcal_per_mol": 1.9}
{"isomer": "O=C(O)[C@H]1CC[C@H](S(=O)(=O)Nc2cncnc2)CC1", "enthalpy_above_the_lowest_of_these_kcal_per_mol": 0.0}